**Computed enthalpies of isomers (isolated molecules, 298.15 K)**

**C6H8F2O2 (±0.5 kcal/mol)**

isomer: enthalpy above the lowest of these (kcal/mol)
- O=C=C(CCCO)C(F)F: 23.5
- O=C=C(CCO)CC(F)F: 22.9
- CC(=O)CC(=O)CC(F)F: 0.0
- COCC(=C=O)CC(F)F: 31.3
- COCCC(=C=O)C(F)F: 32.6

**C7H7F3O2 (±0.2 kcal/mol)**

- O=CCC(=O)/C=C\CC(F)(F)F: 1.4
- O=CCC(=O)/C=C/CC(F)(F)F: 0.0

**C5H7F3O3S (±0.5 kcal/mol)**

- C[S@@](=O)CO/C=C\OC(F)(F)F: 50.3
- CS(=O)(=O)CO/C=C/C(F)(F)F: 33.5
- CSCC(=O)OCOC(F)(F)F: 0.0
- CS(=O)(=O)CC(=O)CC(F)(F)F: 8.6
- C[S@@](=O)CC(=O)OCC(F)(F)F: 15.5

**C8H10O2S (±0.2 kcal/mol)**

- C#CCCOC(=O)/C=C/SC: 0.0
- C#CCCOC(=O)/C=C\SC: 0.1

**C5H9BrN2O2 (±0.2 kcal/mol)**

- CO/C(CBr)=N\CC(N)=O: 3.0
- CO/C(CBr)=N/CC(N)=O: 0.0

**C10H10N2O4 (±0.7 kcal/mol)**

- C=C(C)N(C(=O)O)c1ccc([N+](=O)[O-])cc1: 0.0
- CN(C)C(=O)C(=O)c1ccc([N+](=O)[O-])cc1: 6.9
- CO[C@@H]1NC(=O)[C@H]1c1ccc([N+](=O)[O-])cc1: 18.1
- Nc1ccc(C(=O)CCC(=O)[N+](=O)[O-])cc1: 1.5
- O=C(O)N(c1ccc([N+](=O)[O-])cc1)C1CC1: 8.6